Heats of reaction, calculated (isolated molecules, 298.15 K, ±2 to 5 kJ/mol)

| reaction | type | heat of reaction (kJ/mol) |
| --- | --- | --- |
| Sc1ncsn1 + ClCl (chlorine) = Sc1nsc(Cl)n1 + Cl (hydrogen chloride) | chlorination of the aromatic ring | -109.7 |
| Sc1ncsn1 + O[N+](=O)[O-] (nitric acid) = O=[N+]([O-])c1nc(S)ns1 + O (water) | nitration of the aromatic ring with nitric acid | -83.8 |
| CCC(=O)N(C)CF + O (water) = CCC(=O)O (propionic acid) + CNCF | hydrolysis of the C(=O)-N bond | 8.0 |
| CCC(=O)N(C)CF + ClCl (chlorine) = CN(CF)C(=O)CCCl + Cl (hydrogen chloride) | chlorination of a saturated carbon | -117.3 |
| CC1CCCC(Cc2ccccc2)O1 + O[N+](=O)[O-] (nitric acid) = CC1CCCC(Cc2ccc([N+](=O)[O-])cc2)O1 + O (water) | nitration of the aromatic ring with nitric acid | -131.9 |
| CC1CCCC(Cc2ccccc2)O1 + ClCl (chlorine) = CC1CCCC(Cc2ccccc2Cl)O1 + Cl (hydrogen chloride) | chlorination of the aromatic ring | -127.2 |
| C=CC(COC(N)(N)C1CC1)Sc1ccnnc1CCC(N)=O + O (water) = CC(O)C(COC(N)(N)C1CC1)Sc1ccnnc1CCC(N)=O | addition of water to the C=C bond | -44.9 |
| C=CC(COC(N)(N)C1CC1)Sc1ccnnc1CCC(N)=O + C (methane) = C=CC(COC(N)N)Sc1ccnnc1CCC(N)=O + CC1CC1 (methylcyclopropane) | exchange of groups with methane | 53.9 |
| CC(CC=O)C(F)F + [H][H] (hydrogen) = CC(CCO)C(F)F | hydrogenation of the C=O bond | -67.6 |
| CC(CC=O)C(F)F + C (methane) = CC (ethane) + O=CCCC(F)F | exchange of groups with methane | 16.6 |
| CC(C)(C)CC(N)CO + C (methane) = CC(C)(C)CCN + CCO (ethanol) | exchange of groups with methane | 29.2 |
| CC(C)(C)CC(N)CO = C=C(N)CC(C)(C)C + O (water) | loss of water | 12.9 |